Calculated vibrations (gas phase, harmonic):

C=C[C@H](O/C=C/SC)[Si](C)(C)C, C9H18OSSi:

Harmonic vibrations (cm^-1): 27, 35, 42, 72, 82, 90, 134, 137, 152, 162, 163, 175, 180, 200, 208, 227, 245, 272, 308, 340, 411, 446, 565, 631, 651, 682, 704, 705, 726, 735, 766, 805, 807, 863, 868, 869, 896, 930, 941, 952, 974, 992, 1011, 1022, 1111, 1188, 1194, 1250, 1288, 1289, 1296, 1315, 1330, 1351, 1352, 1449, 1456, 1461, 1462, 1467, 1471, 1474, 1479, 1490, 1666, 1683, 2976, 3027, 3029, 3031, 3044, 3108, 3111, 3114, 3115, 3119, 3122, 3136, 3144, 3146, 3159, 3164, 3167, 3249
Zero-point energy: 155.4 kcal/mol
Entropy at 298.15 K (vibrations below 60 cm^-1 counted as 60): 570.3 J/(mol K)
Rotational constants (GHz): 1.370, 0.291, 0.267

C=C(C)C/N=C\S(C)(=O)=O, C6H11NO2S:

Harmonic vibrations (cm^-1): 48, 58, 65, 148, 176, 180, 204, 254, 280, 341, 372, 413, 420, 431, 479, 558, 588, 705, 715, 809, 846, 904, 923, 966, 974, 977, 997, 1016, 1049, 1091, 1170, 1266, 1277, 1326, 1354, 1377, 1393, 1417, 1450, 1453, 1459, 1489, 1500, 1517, 1688, 1711, 3030, 3034, 3057, 3072, 3091, 3128, 3134, 3153, 3164, 3175, 3244
Zero-point energy: 106.0 kcal/mol
Entropy at 298.15 K (vibrations below 60 cm^-1 counted as 60): 443.9 J/(mol K)
Rotational constants (GHz): 2.254, 0.670, 0.655